Distorted molecules, calculated positions (Å) and forces (kJ/mol/Å, ±0.9). Atoms in the order of the SMILES, hydrogens last

C[S@](=O)[C@@H]1N[C@H]1S(C)(=O)=O

Energy above the relaxed shape: 25.4 kJ/mol

atom x y z Fx Fy Fz
C1 0.647 -0.107 2.900 96.2 172.3 -21.7
S2 0.932 1.446 1.928 2.5 -74.5 67.6
O3 -0.359 2.174 1.904 -9.9 9.7 -10.4
C4 1.030 0.620 0.332 -28.3 78.6 -21.8
N5 0.504 1.407 -0.808 -123.3 44.3 154.2
C6 -0.240 0.217 -0.255 -76.0 70.2 24.1
S7 -0.257 -1.186 -1.292 263.7 -19.7 -86.8
C8 -1.090 -0.663 -2.724 -44.2 29.6 -15.5
O9 -0.996 -2.190 -0.634 -109.7 -93.5 75.0
O10 1.121 -1.480 -1.654 -108.8 44.0 16.5
H11 0.514 0.186 3.923 14.0 19.6 45.5
H12 -0.246 -0.509 2.546 -136.8 -83.7 -70.5
H13 1.493 -0.748 2.771 41.4 -43.1 -4.9
H14 1.922 0.084 0.130 65.5 -45.1 -10.5
H15 -0.004 2.241 -0.369 75.2 -117.8 -70.8
H16 -1.160 0.343 0.353 63.1 14.6 -58.9
H17 -1.096 -1.495 -3.411 11.0 -26.4 -13.0
H18 -2.112 -0.406 -2.470 -12.8 5.8 8.3
H19 -0.576 0.185 -3.149 17.4 14.9 -6.3

COC(=O)/C(O)=C/C(=O)CF

Energy above the relaxed shape: 757.5 kJ/mol

atom x y z Fx Fy Fz
C1 3.693 0.725 0.796 172.8 -731.7 -882.4
O2 2.560 0.391 -0.158 -112.7 -118.6 311.1
C3 1.339 0.350 0.572 241.8 339.5 -158.3
O4 1.221 1.015 1.610 -45.7 -257.2 -187.8
C5 0.328 -0.111 -0.452 -874.3 172.5 986.7
O6 0.501 -0.681 -1.473 556.9 -301.0 -759.4
C7 -1.124 -0.198 0.037 821.1 608.5 753.3
C8 -2.136 -0.535 -0.793 -842.2 1180.5 2401.9
O9 -1.945 -1.041 -1.659 461.9 -1461.7 -2725.4
C10 -3.626 -0.441 -0.206 307.8 100.8 -44.9
F11 -3.525 0.161 1.010 -78.8 -0.8 63.3
H12 3.602 1.632 0.879 -25.1 915.7 137.0
H13 3.715 0.190 1.626 -15.5 -238.7 333.5
H14 4.540 0.409 -0.025 -139.9 100.3 264.3
H15 -0.313 -0.906 -1.904 -140.7 -57.0 -61.0
H16 -1.092 0.444 1.246 -79.4 -210.9 -397.4
H17 -3.942 -1.450 -0.158 -84.2 -72.9 18.3
H18 -4.094 0.208 -0.897 -123.8 32.8 -52.8